Conformers (computed, isolated molecules, atoms numbered as in the SMILES, hydrogens last, machine-learned potential, ±0.4 kJ/mol)

CO[C@H]1CCC[C@@]2(CN)CCC[C@H]12:

conformer	shape	relative energy (kJ/mol)
1	C1-O2-C3-C4 75°; C6-C7-C8-N9 59°; C7-C8-N9-H26 -61°; O2 on C3 equatorial; C8 on C7 axial; C10 on C7 equatorial; C12 on C13 equatorial	0.0
2	C1-O2-C3-C4 147°; C6-C7-C8-N9 58°; C7-C8-N9-H26 -76°; O2 on C3 equatorial; C8 on C7 axial; C10 on C7 equatorial; C12 on C13 equatorial	2.0
3	C1-O2-C3-C4 -68°; C6-C7-C8-N9 59°; C7-C8-N9-H26 168°; O2 on C3 equatorial; C8 on C7 axial; C10 on C7 equatorial; C12 on C13 equatorial	7.4
4	C1-O2-C3-C4 76°; C6-C7-C8-N9 175°; C7-C8-N9-H26 177°; O2 on C3 equatorial; C8 on C7 axial; C10 on C7 equatorial; C12 on C13 equatorial	10.3
5	C1-O2-C3-C4 77°; C6-C7-C8-N9 -65°; C7-C8-N9-H26 80°; O2 on C3 equatorial; C8 on C7 axial; C10 on C7 equatorial; C12 on C13 equatorial	12.7

CO[C@H]1CCC[C@@]2(CN)CCC[C@@H]12:

conformer	shape	relative energy (kJ/mol)
1	C1-O2-C3-C4 170°; C6-C7-C8-N9 62°; C7-C8-N9-H26 -64°; O2 on C3 equatorial; C8 on C7 axial; C10 on C7 equatorial; C12 on C13 axial	0.0
2	C1-O2-C3-C4 72°; C6-C7-C8-N9 62°; C7-C8-N9-H26 70°; O2 on C3 equatorial; C8 on C7 axial; C10 on C7 equatorial; C12 on C13 axial	0.1
3	C1-O2-C3-C4 170°; C6-C7-C8-N9 -179°; C7-C8-N9-H26 165°; O2 on C3 equatorial; C8 on C7 axial; C10 on C7 equatorial; C12 on C13 axial	0.7
4	C1-O2-C3-C4 72°; C6-C7-C8-N9 -65°; C7-C8-N9-H26 79°; O2 on C3 axial; C8 on C7 equatorial; C10 on C7 axial; C12 on C13 equatorial	2.1
5	C1-O2-C3-C4 81°; C6-C7-C8-N9 58°; C7-C8-N9-H26 62°; O2 on C3 axial; C8 on C7 equatorial; C10 on C7 axial; C12 on C13 equatorial	3.4

CO[C@H]1CCC[C@]2(Cl)CCCN[C@H]12:

conformer	shape	relative energy (kJ/mol)
1	C1-O2-C3-C4 146°; O2 on C3 equatorial; Cl8 on C7 equatorial; C9 on C7 axial; N12 on C13 equatorial; C6 on C7 equatorial; Cl8 on C7 axial; C3 on C13 axial	0.0
2	C1-O2-C3-C4 76°	21.1
3	C1-O2-C3-C4 84°	25.2
4	C1-O2-C3-C4 170°	26.0

CO[C@H]1CCC[C@]2(Cl)CCCN[C@@H]12:

conformer	shape	relative energy (kJ/mol)
1	C1-O2-C3-C4 84°; O2 on C3 axial; Cl8 on C7 axial; C9 on C7 equatorial; N12 on C13 equatorial; C6 on C7 equatorial; Cl8 on C7 axial; C3 on C13 equatorial	0.0
2	C1-O2-C3-C4 167°; O2 on C3 axial; Cl8 on C7 axial; C9 on C7 equatorial; N12 on C13 equatorial; C6 on C7 equatorial; Cl8 on C7 axial; C3 on C13 equatorial	12.1
3	C1-O2-C3-C4 77°; O2 on C3 axial; Cl8 on C7 axial; C9 on C7 equatorial; N12 on C13 equatorial; C6 on C7 equatorial; Cl8 on C7 axial; C3 on C13 equatorial	18.3
4	C1-O2-C3-C4 134°	23.6
5	C1-O2-C3-C4 84°; hydrogen bond N12-H···O2 2.25 Å	25.3

CO[C@H]1CCC[C@]23OCSC[C@H]2CC[C@]13C(N)=O:

conformer	shape	relative energy (kJ/mol)
1	C1-O2-C3-C4 74°; C14-C15-C16-N17 -18°; C15-C16-N17-H38 -168°; O2 on C3 equatorial; O8 on C7 equatorial; C12 on C7 axial; C14 on C15 equatorial; C16 on C15 axial; C6 on C7 axial; C15 on C7 equatorial; C13 on C12 axial	0.0
2	C1-O2-C3-C4 -33°; C14-C15-C16-N17 -15°; C15-C16-N17-H38 6°; O2 on C3 equatorial; O8 on C7 equatorial; C12 on C7 axial; C14 on C15 equatorial; C16 on C15 axial; C6 on C7 axial; C15 on C7 equatorial; C13 on C12 axial	10.2
3	C1-O2-C3-C4 89°; C14-C15-C16-N17 138°; C15-C16-N17-H38 11°; hydrogen bond N17-H···O8 1.94 Å	13.6
4	C1-O2-C3-C4 87°; C14-C15-C16-N17 -155°; C15-C16-N17-H38 -169°; hydrogen bond N17-H···O2 1.96 Å	26.1
5	C1-O2-C3-C4 64°; C14-C15-C16-N17 23°; C15-C16-N17-H38 167°	26.1

CO[C@H]1CCC[C@]23OCSC[C@H]2CC[C@@]13C(N)=O:

conformer	shape	relative energy (kJ/mol)
1	C1-O2-C3-C4 75°; C14-C15-C16-N17 63°; C15-C16-N17-H38 -174°; O2 on C3 axial; O8 on C7 axial; C12 on C7 equatorial; C14 on C15 equatorial; C16 on C15 axial; C6 on C7 axial; C15 on C7 equatorial; C13 on C12 axial	0.0
2	C1-O2-C3-C4 63°; C14-C15-C16-N17 60°; C15-C16-N17-H38 176°	7.9
3	C1-O2-C3-C4 145°; C14-C15-C16-N17 67°; C15-C16-N17-H38 -8°	9.8
4	C1-O2-C3-C4 -42°; C14-C15-C16-N17 58°; C15-C16-N17-H38 170°	13.8